**Isomers (calculated, gas phase, 298.15 K, machine-learned potential, ±1.2 kJ/mol)**

**C9H12BrN5O2S**

isomer                             enthalpy above the lowest of these (kJ/mol)
CSCN(C/C=N\O)c1cc(C(N)=O)c(Br)nn1  0
CSCN(C/C=N/O)c1cc(C(N)=O)c(Br)nn1  3

**C9H16F2N2O4S**

isomer                                       enthalpy above the lowest of these (kJ/mol)
CC(=O)C[C@@H]1CO[C@H](NO)O[C@@]1(SCN)C(F)F   0
CC(=O)C[C@@H]1CO[C@@H](NO)O[C@@]1(SCN)C(F)F  0
CC(=O)C[C@@H]1CO[C@@H](NO)O[C@]1(SCN)C(F)F   10
CC(=O)C[C@@H]1CO[C@H](NO)O[C@]1(SCN)C(F)F    16

**C5H10ClN**

isomer         enthalpy above the lowest of these (kJ/mol)
C/C=C/N(C)CCl  0
CN(C)/C=C/CCl  18
C=CN(C)CCCl    21
CN(C)C/C=C\Cl  43

**C15H14FN**

isomer                      enthalpy above the lowest of these (kJ/mol)
Fc1ccc(/C=N/CCc2ccccc2)cc1  0
Fc1ccc(/C=N\CCc2ccccc2)cc1  23